Enthalpies of isomers (computed, isolated molecules, 298.15 K)

C4H7N3O (±1.5 kJ/mol)

isomer: ΔH relative to the lowest isomer listed (kJ/mol)
[N-]=[N+]=N/C=C/CCO: 262
Cn1nccc1NO: 249
CC(=O)[C@@H](C)N=[N+]=[N-]: 195
COc1nncn1C: 125
COc1cc(N)n[nH]1: 115
OCCn1cnnc1: 113
CCOc1nnc[nH]1: 98
OCCc1ncn[nH]1: 48
NCc1coc(N)n1: 46
NCc1c[nH]c(O)n1: 20
NCc1cnc(O)[nH]1: 19
N/C=C\C=N\C(N)=O: 0

C6H12O2 (±0.8 kJ/mol)

CO[C@@H]1CCO[C@@H]1C: 4
CO[C@@H]1CCO[C@H]1C: 0

C6H13NO2S (±0.8 kJ/mol)

CS(=O)(=O)[C@@H]1CCC[C@@H]1N: 2
CS(=O)(=O)[C@@H]1CCC[C@H]1N: 0

C7H11NO3 (±0.9 kJ/mol)

C=C[C@@H](O/C=C/N)OC(C)=O: 14
C=C[C@@H](O/C=C\N)OC(C)=O: 0

C6H9FO (±0.8 kJ/mol)

C[C@@H](C=O)/C=C\CF: 6
C[C@@H](C=O)/C=C/CF: 0

C17H17N5O2 (±1.4 kJ/mol)

O=C(c1cnnnc1)[C@@H]1CC[C@H](/N=N/[C@@H]2COc3ccccc32)C1: 2
O=C(c1cnnnc1)[C@@H]1CC[C@@H](/N=N/[C@@H]2COc3ccccc32)C1: 0

C8H11NO4 (±1 kJ/mol)

C=C[C@@H](N/C=C/C(=O)O)C(=O)OC: 7
C=C[C@@H](N/C=C\C(=O)O)C(=O)OC: 0

C13H23BO7 (±1.3 kJ/mol)

CC[C@@H](C)[C@@H]1O[C@H](B(O)O)[C@](C=O)([C@H](CO)C(=O)O)[C@H]1C: 30
CC[C@@H](C)[C@@H]1O[C@@H](B(O)O)[C@@](C=O)([C@H](CO)C(=O)O)[C@@H]1C: 17
CC[C@@H](C)[C@@H]1O[C@H](B(O)O)[C@](C=O)([C@@H](CO)C(=O)O)[C@H]1C: 6
CC[C@@H](C)[C@@H]1O[C@@H](B(O)O)[C@](C=O)([C@H](CO)C(=O)O)[C@H]1C: 0